**Bond dissociation enthalpies, computed (gas phase, 298.15 K, machine-learned potential, ±0.02 eV)**

c1ccc(COCOCC2CCC2)cc1:

| bond | radicals formed | bond dissociation enthalpy (eV) |
| --- | --- | --- |
| C-C | phenyl radical ([c]1ccccc1) + [CH2]OCOCC1CCC1 | 4.342 |
| C-O | benzyl radical ([CH2]c1ccccc1) + [O]COCC1CCC1 | 3.161 |
| C-O | [O]Cc1ccccc1 + [CH2]OCC1CCC1 | 3.878 |
| C-O | [CH2]OCc1ccccc1 + [O]CC1CCC1 | 3.867 |
| C-O | [O]COCc1ccccc1 + [CH2]C1CCC1 | 3.671 |
| C-C | [CH2]OCOCc1ccccc1 + [CH]1CCC1 | 3.843 |
| C-H | [c]1ccc(COCOCC2CCC2)cc1 + hydrogen atom ([H]) | 4.890 |
| C-H | [c]1cccc(COCOCC2CCC2)c1 + hydrogen atom ([H]) | 4.879 |
| C-H | [c]1ccccc1COCOCC1CCC1 + hydrogen atom ([H]) | 4.891 |
| C-H | [CH](OCOCC1CCC1)c1ccccc1 + hydrogen atom ([H]) | 3.702 |
| C-H | [CH](OCc1ccccc1)OCC1CCC1 + hydrogen atom ([H]) | 4.196 |
| C-H | [CH](OCOCc1ccccc1)C1CCC1 + hydrogen atom ([H]) | 4.101 |
| C-H | c1ccc(COCOC[C]2CCC2)cc1 + hydrogen atom ([H]) | 4.317 |
| C-H | [CH]1CCC1COCOCc1ccccc1 + hydrogen atom ([H]) | 4.326 |
| C-H | [CH]1CC(COCOCc2ccccc2)C1 + hydrogen atom ([H]) | 4.310 |

C=CCN=CCCl:

| bond | radicals formed | bond dissociation enthalpy (eV) |
| --- | --- | --- |
| C-C | vinyl radical ([CH]=C) + [CH2]N=CCCl | 3.819 |
| C-N | allyl radical ([CH2]C=C) + [N]=CCCl | 2.676 |
| C-C | [CH]=NCC=C + [CH2]Cl | 3.799 |
| C-Cl | [CH2]C=NCC=C + chlorine atom ([Cl]) | 3.129 |
| C-H | [CH]=CCN=CCCl + hydrogen atom ([H]) | 4.824 |
| C-H | C=[C]CN=CCCl + hydrogen atom ([H]) | 4.729 |
| C-H | C=C[CH]N=CCCl + hydrogen atom ([H]) | 3.289 |
| C-H | C=CCN=[C]CCl + hydrogen atom ([H]) | 4.304 |
| C-H | C=CCN=C[CH]Cl + hydrogen atom ([H]) | 3.776 |

C=CCC1CCC(C2CCC2)C1=O:

| bond | radicals formed | bond dissociation enthalpy (eV) |
| --- | --- | --- |
| C-C | vinyl radical ([CH]=C) + [CH2]C1CCC(C2CCC2)C1=O | 4.369 |
| C-C | allyl radical ([CH2]C=C) + O=C1[CH]CCC1C1CCC1 | 2.904 |
| C-C | C=CCC1CC[CH]C1=O + [CH]1CCC1 | 3.585 |
| C-H | [CH]=CCC1CCC(C2CCC2)C1=O + hydrogen atom ([H]) | 4.817 |
| C-H | C=[C]CC1CCC(C2CCC2)C1=O + hydrogen atom ([H]) | 4.676 |
| C-H | C=C[CH]C1CCC(C2CCC2)C1=O + hydrogen atom ([H]) | 3.726 |
| C-H | C=CC[C]1CCC(C2CCC2)C1=O + hydrogen atom ([H]) | 3.813 |
| C-H | C=CCC1[CH]CC(C2CCC2)C1=O + hydrogen atom ([H]) | 4.299 |
| C-H | C=CCC1C[CH]C(C2CCC2)C1=O + hydrogen atom ([H]) | 4.281 |
| C-H | C=CCC1CC[C](C2CCC2)C1=O + hydrogen atom ([H]) | 3.752 |
| C-H | C=CCC1CCC([C]2CCC2)C1=O + hydrogen atom ([H]) | 4.238 |
| C-H | C=CCC1CCC(C2[CH]CC2)C1=O + hydrogen atom ([H]) | 4.353 |
| C-H | C=CCC1CCC(C2C[CH]C2)C1=O + hydrogen atom ([H]) | 4.339 |

COc1ccc(C(C)N=[N+]=[N-])cc1:

| bond | radicals formed | bond dissociation enthalpy (eV) |
| --- | --- | --- |
| C-O | methyl radical ([CH3]) + CC(N=[N+]=[N-])c1ccc([O])cc1 | 2.831 |
| C-O | methoxy radical (C[O]) + CC(N=[N+]=[N-])c1cc[c]cc1 | 4.431 |
| C-C | COc1cc[c]cc1 + C[CH]N=[N+]=[N-] | 4.106 |
| C-C | COc1ccc([CH]N=[N+]=[N-])cc1 + methyl radical ([CH3]) | 3.136 |
| C-N | C[CH]c1ccc(OC)cc1 + [N]=[N+]=[N-] | 2.649 |
| C-H | [CH2]Oc1ccc(C(C)N=[N+]=[N-])cc1 + hydrogen atom ([H]) | 4.240 |
| C-H | COc1[c]cc(C(C)N=[N+]=[N-])cc1 + hydrogen atom ([H]) | 4.890 |
| C-H | COc1c[c]c(C(C)N=[N+]=[N-])cc1 + hydrogen atom ([H]) | 4.883 |
| C-H | COc1ccc([C](C)N=[N+]=[N-])cc1 + hydrogen atom ([H]) | 3.651 |
| C-H | [CH2]C(N=[N+]=[N-])c1ccc(OC)cc1 + hydrogen atom ([H]) | 4.460 |

CS(=O)(=O)CC(Cl)c1ccc(C(F)(F)F)cc1:

| bond | radicals formed | bond dissociation enthalpy (eV) |
| --- | --- | --- |
| C-S | methyl radical ([CH3]) + O=[S](=O)CC(Cl)c1ccc(C(F)(F)F)cc1 | 3.158 |
| C-S | C[S](=O)=O + [CH2]C(Cl)c1ccc(C(F)(F)F)cc1 | 3.081 |
| C-C | [CH2]S(C)(=O)=O + FC(F)(F)c1ccc([CH]Cl)cc1 | 3.414 |
| C-Cl | CS(=O)(=O)C[CH]c1ccc(C(F)(F)F)cc1 + chlorine atom ([Cl]) | 3.054 |
| C-C | CS(=O)(=O)C[CH]Cl + FC(F)(F)c1cc[c]cc1 | 4.299 |
| C-C | CS(=O)(=O)CC(Cl)c1cc[c]cc1 + F[C](F)F | 4.771 |
| C-F | CS(=O)(=O)CC(Cl)c1ccc([C](F)F)cc1 + fluorine atom ([F]) | 5.137 |
| C-H | [CH2]S(=O)(=O)CC(Cl)c1ccc(C(F)(F)F)cc1 + hydrogen atom ([H]) | 4.537 |
| C-H | CS(=O)(=O)[CH]C(Cl)c1ccc(C(F)(F)F)cc1 + hydrogen atom ([H]) | 4.413 |
| C-H | CS(=O)(=O)C[C](Cl)c1ccc(C(F)(F)F)cc1 + hydrogen atom ([H]) | 3.708 |
| C-H | CS(=O)(=O)CC(Cl)c1[c]cc(C(F)(F)F)cc1 + hydrogen atom ([H]) | 4.934 |
| C-H | CS(=O)(=O)CC(Cl)c1c[c]c(C(F)(F)F)cc1 + hydrogen atom ([H]) | 4.962 |

CN(C)C1CCCC1=O:

| bond | radicals formed | bond dissociation enthalpy (eV) |
| --- | --- | --- |
| C-N | methyl radical ([CH3]) + C[N]C1CCCC1=O | 3.263 |
| C-N | C[N]C + O=C1[CH]CCC1 | 3.003 |
| C-H | [CH2]N(C)C1CCCC1=O + hydrogen atom ([H]) | 4.013 |
| C-H | CN(C)[C]1CCCC1=O + hydrogen atom ([H]) | 3.225 |
| C-H | CN(C)C1[CH]CCC1=O + hydrogen atom ([H]) | 4.271 |
| C-H | CN(C)C1C[CH]CC1=O + hydrogen atom ([H]) | 4.272 |
| C-H | CN(C)C1CC[CH]C1=O + hydrogen atom ([H]) | 3.961 |

COCNS(=O)(=O)c1cccc(C(C)=O)c1:

| bond | radicals formed | bond dissociation enthalpy (eV) |
| --- | --- | --- |
| C-O | methyl radical ([CH3]) + CC(=O)c1cccc(S(=O)(=O)NC[O])c1 | 3.643 |
| C-O | methoxy radical (C[O]) + [CH2]NS(=O)(=O)c1cccc(C(C)=O)c1 | 3.657 |
| C-N | [CH2]OC + CC(=O)c1cccc(S([NH])(=O)=O)c1 | 3.893 |
| N-S | COC[NH] + CC(=O)c1cccc([S](=O)=O)c1 | 3.247 |
| C-S | COCN[S](=O)=O + CC(=O)c1c[c]ccc1 | 3.681 |
| C-C | COCNS(=O)(=O)c1c[c]ccc1 + acetyl radical (C[C]=O) | 4.261 |
| C-C | COCNS(=O)(=O)c1cccc([C]=O)c1 + methyl radical ([CH3]) | 3.702 |
| C-H | [CH2]OCNS(=O)(=O)c1cccc(C(C)=O)c1 + hydrogen atom ([H]) | 4.188 |
| C-H | CO[CH]NS(=O)(=O)c1cccc(C(C)=O)c1 + hydrogen atom ([H]) | 4.106 |
| N-H | COC[N]S(=O)(=O)c1cccc(C(C)=O)c1 + hydrogen atom ([H]) | 4.463 |
| C-H | COCNS(=O)(=O)c1[c]ccc(C(C)=O)c1 + hydrogen atom ([H]) | 4.965 |
| C-H | COCNS(=O)(=O)c1c[c]cc(C(C)=O)c1 + hydrogen atom ([H]) | 4.909 |
| C-H | COCNS(=O)(=O)c1cc[c]c(C(C)=O)c1 + hydrogen atom ([H]) | 4.907 |
| C-H | [CH2]C(=O)c1cccc(S(=O)(=O)NCOC)c1 + hydrogen atom ([H]) | 4.191 |
| C-H | COCNS(=O)(=O)c1[c]c(C(C)=O)ccc1 + hydrogen atom ([H]) | 4.921 |

FC(F)c1ccc(-c2cccs2)s1:

| bond | radicals formed | bond dissociation enthalpy (eV) |
| --- | --- | --- |
| C-F | fluorine atom ([F]) + F[CH]c1ccc(-c2cccs2)s1 | 4.501 |
| C-C | F[CH]F + [c]1ccc(-c2cccs2)s1 | 4.758 |
| C-C | FC(F)c1cc[c]s1 + [c]1cccs1 | 5.569 |
| C-H | F[C](F)c1ccc(-c2cccs2)s1 + hydrogen atom ([H]) | 3.912 |
| C-H | FC(F)c1[c]cc(-c2cccs2)s1 + hydrogen atom ([H]) | 5.034 |
| C-H | FC(F)c1c[c]c(-c2cccs2)s1 + hydrogen atom ([H]) | 5.037 |
| C-H | FC(F)c1ccc(-c2[c]ccs2)s1 + hydrogen atom ([H]) | 5.018 |
| C-H | FC(F)c1ccc(-c2c[c]cs2)s1 + hydrogen atom ([H]) | 5.024 |
| C-H | FC(F)c1ccc(-c2cc[c]s2)s1 + hydrogen atom ([H]) | 5.112 |